Distorted molecules, calculated positions (Å) and forces (kcal/mol/Å, ±0.2). Atoms in the order of the SMILES, hydrogens last

**COCCC(=O)SCc1ccc([N+](=O)[O-])cc1**

Energy above the relaxed shape: 43.6 kcal/mol

atom	x (Å)	y (Å)	z (Å)	Fx (kcal/mol/Å)	Fy (kcal/mol/Å)	Fz (kcal/mol/Å)
C1	2.146	-0.735	1.647	83.9	68.2	56.3
O2	1.301	-1.605	1.136	-58.4	-51.6	-16.3
C3	0.504	-2.284	2.113	-16.9	43.1	-5.3
C4	-0.538	-3.075	1.337	-59.5	103.8	48.6
C5	-1.476	-1.994	0.603	90.5	-103.4	-46.0
O6	-2.024	-1.119	1.110	-53.2	76.0	55.6
S7	-1.420	-2.225	-1.168	-18.3	21.1	-0.5
C8	-2.274	-0.618	-1.557	109.7	-19.5	-133.6
C9	-1.316	0.542	-1.435	57.7	1.6	-2.0
C10	-1.379	1.483	-0.411	-47.8	-27.5	-11.4
C11	-0.498	2.522	-0.233	-20.0	-10.9	16.3
C12	0.546	2.605	-1.046	47.2	-24.3	-87.7
N13	1.534	3.642	-0.941	-23.4	57.3	67.0
O14	2.432	3.702	-1.725	28.6	-4.9	-27.7
O15	1.382	4.492	-0.007	0.9	-35.0	-29.9
C16	0.720	1.710	-2.183	30.6	2.5	39.1
C17	-0.114	0.623	-2.253	-41.8	-8.7	-25.4
H18	2.725	-0.244	0.848	-10.4	-3.1	2.5
H19	2.941	-1.208	2.294	-13.5	2.4	-8.8
H20	1.749	0.106	2.326	-4.1	-25.4	-23.4
H21	1.094	-2.955	2.723	8.5	0.0	5.9
H22	0.008	-1.454	2.769	15.8	-37.1	-20.4
H23	-1.227	-3.438	2.087	0.4	-24.4	-0.3
H24	-0.122	-3.700	0.659	23.8	-52.2	-41.3
H25	-3.056	-0.462	-1.002	-103.7	9.5	70.3
H26	-2.549	-0.732	-2.705	6.6	4.7	55.2
H27	-2.251	1.431	0.221	-0.4	0.3	6.9
H28	-0.661	3.194	0.551	0.4	21.5	21.4
H29	1.671	1.744	-2.779	-31.0	5.4	13.7
H30	0.025	-0.091	-3.098	-2.3	10.7	21.3

**C#CCC[C@H](C(=O)O)c1ccc(OC)cc1**

Energy above the relaxed shape: 62.4 kcal/mol

atom	x (Å)	y (Å)	z (Å)	Fx (kcal/mol/Å)	Fy (kcal/mol/Å)	Fz (kcal/mol/Å)
C1	2.643	3.161	-0.013	9.8	-138.6	32.0
C2	2.727	1.919	0.250	-4.9	157.4	-48.0
C3	2.774	0.503	0.340	53.2	5.3	79.9
C4	2.137	0.113	1.672	-88.7	-36.6	-55.0
C5	0.525	0.445	1.648	74.8	93.5	75.6
C6	-0.059	0.147	2.981	-4.5	-95.2	59.6
O7	0.323	-0.859	3.649	-27.8	75.5	-36.0
O8	-1.168	0.869	3.419	101.8	86.3	-182.5
C9	-0.199	-0.093	0.575	-36.6	-2.2	-91.0
C10	-0.624	0.695	-0.515	-45.9	-11.2	-39.3
C11	-1.360	0.114	-1.661	63.8	0.8	104.3
C12	-1.530	-1.308	-1.636	6.7	85.6	-6.7
O13	-2.200	-1.831	-2.598	-47.3	-58.2	-79.7
C14	-2.738	-1.081	-3.745	53.8	23.4	53.1
C15	-1.056	-2.133	-0.644	25.3	65.1	42.4
C16	-0.401	-1.433	0.442	-1.6	-103.4	-0.6
H17	2.664	4.199	-0.093	-1.3	20.9	-2.0
H18	3.848	0.177	0.373	-20.7	3.8	-5.6
H19	2.290	0.063	-0.438	-30.4	-31.0	-52.0
H20	2.109	-0.953	1.766	9.7	-17.6	2.8
H21	2.556	0.499	2.521	27.3	30.0	44.2
H22	0.450	1.566	1.667	3.0	-15.6	-15.8
H23	-1.415	0.419	4.095	-64.0	-102.2	165.7
H24	-0.561	1.792	-0.469	5.4	-12.7	-0.7
H25	-1.706	0.840	-2.354	-9.0	-3.6	-17.1
H26	-3.424	-0.378	-3.294	-9.5	7.3	-8.7
H27	-3.229	-1.830	-4.307	-4.8	-8.6	-19.3
H28	-1.881	-0.500	-4.230	-29.6	-23.8	5.5
H29	-1.269	-3.173	-0.708	4.6	-12.5	6.4
H30	0.035	-2.118	1.215	-12.8	18.4	-11.4

**C=C[C@H](OC(=O)CC(N)=O)c1ccccc1**

Energy above the relaxed shape: 16.9 kcal/mol

atom	x (Å)	y (Å)	z (Å)	Fx (kcal/mol/Å)	Fy (kcal/mol/Å)	Fz (kcal/mol/Å)
C1	-0.728	-3.122	-1.058	-15.7	31.2	18.5
C2	0.318	-2.566	-0.432	9.2	-31.0	-26.1
C3	0.354	-1.213	0.145	33.2	9.2	22.1
O4	-0.918	-0.619	0.018	-17.9	5.1	-3.9
C5	-1.225	0.306	0.912	16.6	33.7	28.2
O6	-0.487	0.652	1.846	-27.5	-17.0	-32.6
C7	-2.555	0.967	0.598	13.5	6.8	-9.7
C8	-3.442	1.273	1.782	-70.0	-2.3	-38.6
N9	-2.917	1.709	2.885	151.1	-3.8	-9.6
O10	-4.668	1.220	1.637	15.1	-7.0	-5.6
C11	1.426	-0.308	-0.475	-28.3	-32.8	-43.6
C12	2.359	0.329	0.278	8.4	13.3	27.3
C13	3.323	1.154	-0.289	-13.0	-7.3	-31.0
C14	3.359	1.305	-1.654	-51.1	-25.4	-38.5
C15	2.368	0.655	-2.495	10.6	-10.7	18.7
C16	1.427	-0.211	-1.904	34.3	38.4	28.5
H17	-1.689	-2.588	-1.109	13.6	-5.6	-0.5
H18	-0.735	-4.110	-1.433	7.2	-17.8	-7.9
H19	1.279	-3.118	-0.408	-15.5	10.5	3.8
H20	0.572	-1.310	1.216	0.7	2.3	-2.9
H21	-2.355	1.930	0.052	0.3	-17.9	14.2
H22	-3.130	0.359	-0.090	-0.8	-2.8	0.9
H23	-3.418	1.880	3.671	-44.6	11.5	53.6
H24	-1.840	1.627	2.958	-58.1	5.3	-0.7
H25	2.305	0.260	1.353	-0.7	-2.6	2.9
H26	3.995	1.736	0.258	20.5	10.7	26.5
H27	4.032	1.946	-2.159	16.9	12.4	-2.3
H28	2.386	0.764	-3.594	2.2	1.7	18.4
H29	0.695	-0.731	-2.470	-10.4	-8.1	-10.1

**O=C1C=CC=C[C@H]1C1CC1**

Energy above the relaxed shape: 14.2 kcal/mol

atom	x (Å)	y (Å)	z (Å)	Fx (kcal/mol/Å)	Fy (kcal/mol/Å)	Fz (kcal/mol/Å)
O1	-1.396	1.746	1.090	-0.3	0.7	1.0
C2	-1.238	0.897	0.232	-0.7	-2.6	-0.4
C3	-1.927	0.968	-1.063	0.2	2.1	0.4
C4	-1.940	-0.097	-1.888	0.1	-1.5	-0.8
C5	-1.240	-1.333	-1.569	-0.3	-0.6	-0.7
C6	-0.489	-1.430	-0.463	-3.1	0.3	1.0
C7	-0.289	-0.270	0.462	13.7	9.3	-23.3
C8	1.172	0.271	0.197	-51.6	-58.8	222.6
C9	1.750	1.027	1.434	4.5	-9.5	-33.3
C10	2.221	-0.377	1.160	-6.4	20.0	-25.8
H11	-2.470	1.876	-1.281	0.1	-0.6	0.1
H12	-2.498	-0.050	-2.814	0.0	0.1	0.1
H13	-1.334	-2.170	-2.245	0.3	0.3	-0.3
H14	0.052	-2.340	-0.238	0.1	-0.3	0.1
H15	-0.420	-0.582	1.501	9.4	3.4	-1.0
H16	1.411	0.519	-0.691	38.5	38.8	-138.1
H17	2.408	1.842	1.174	3.2	-0.4	4.4
H18	1.136	1.198	2.304	-5.9	-0.1	-4.9
H19	3.195	-0.512	0.718	3.3	0.5	4.2
H20	1.929	-1.148	1.860	-5.0	-1.3	-5.4